Calculated geometry (isolated molecules, Å, at the energy minimum)

CCO[C@@H]1C[C@@H](F)CC[C@@H]1[C@H](C)C1C[C@@H]2CCC[C@H]2C1, C18H31FO

51
C18H31FO
C 1.733 1.471 -0.181
H -2.141 -4.339 1.342
C 2.971 3.753 -3.019
H -1.146 2.633 -1.517
C -1.397 -1.923 3.614
C -1.183 -0.430 3.569
H 0.716 -0.457 1.577
C 0.315 -1.004 -1.246
C -0.418 -2.642 2.715
C -1.291 0.073 2.132
H 3.506 3.615 -0.897
H 2.162 1.261 -2.268
C 2.159 2.061 -1.516
H -1.229 -4.157 -0.163
C 1.004 2.984 -1.867
H 0.224 -2.662 0.672
H -4.172 -3.409 0.230
H 0.595 -2.449 3.076
C -3.353 -3.822 -0.357
H -0.269 1.916 0.509
C 3.373 2.945 -1.749
H -3.270 -3.252 -1.280
H -0.314 1.396 -2.454
H 1.002 3.790 -1.120
C -0.373 -0.082 -0.241
H 1.337 -1.239 -0.944
H -2.422 -2.169 3.332
H 0.933 4.494 -3.466
H -3.591 -4.856 -0.604
H -0.229 -1.941 -1.348
H 3.509 3.397 -3.896
C -0.528 -2.141 1.276
H 4.303 2.397 -1.887
C -2.063 -3.750 0.423
H -1.130 1.150 2.120
H -0.580 -3.718 2.768
C 0.176 1.352 -0.311
H -1.912 0.066 4.210
H 0.361 -0.547 -2.233
F -1.223 -2.380 4.923
H 1.233 2.842 -3.998
H -2.301 -0.103 1.754
H 3.223 4.806 -2.902
C -0.203 2.097 -1.624
C 1.435 3.564 -3.203
O -1.812 -2.391 0.720
H 2.209 0.518 0.045
C -0.300 -0.630 1.198
H 1.991 2.160 0.627
H -1.433 -0.034 -0.511
H -0.190 -0.214 3.970

Rotational constants (GHz): 0.641, 0.149, 0.133

CCO[C@@H]1C[C@@H](F)CC[C@@H]1[C@H](C)C1C[C@H]2CCC[C@@H]2C1, C18H31FO

51
C18H31FO
C -0.918 -1.960 -0.317
H 3.208 2.787 0.790
C -0.540 1.347 -1.912
H 1.411 5.250 0.523
H -1.902 -5.027 -0.161
H 3.142 3.861 -0.613
F 1.769 2.713 -4.485
H -1.412 0.703 -2.011
H 3.189 2.475 -2.302
H -2.211 -3.391 3.772
H 2.591 0.907 -2.823
H -1.457 -0.293 2.528
C -2.214 -4.729 2.009
H -0.562 -2.548 2.172
H 0.990 3.492 -2.812
C 0.502 0.690 -1.002
C -1.872 -0.912 1.732
H 0.136 -2.215 -0.180
C 2.059 4.589 1.095
H -3.517 -3.080 2.633
H -2.825 -2.780 0.202
H -2.949 -0.728 1.707
H -0.443 -4.594 0.724
C 1.244 2.507 -3.207
C 1.765 1.552 -0.951
H 1.619 -0.943 0.879
C -0.049 0.382 0.402
C 2.299 1.848 -2.351
H -0.879 2.275 -1.443
H 0.287 0.711 -3.805
C -1.616 -2.399 1.900
H -2.019 -0.102 -0.259
H -0.740 2.138 -3.921
H 2.898 5.169 1.475
H -0.420 1.323 0.817
C -1.518 -4.413 0.652
H 0.807 -0.259 -1.461
H 1.494 4.196 1.938
O 1.434 2.744 -0.250
C 1.053 -0.127 1.332
C -2.465 -3.361 2.713
H -1.590 -5.379 2.621
C 0.011 1.643 -3.305
C 2.556 3.462 0.222
H 1.755 0.670 1.574
H 2.546 1.023 -0.394
C -1.244 -0.584 0.337
C -1.773 -2.926 0.483
H -1.121 -1.961 -1.389
H -3.153 -5.256 1.849
H 0.643 -0.491 2.272

Rotational constants (GHz): 0.625, 0.155, 0.134

C=CC[C@@H]1OCOO1, C5H8O3

16
C5H8O3
H 1.852 -0.947 -0.233
C 0.453 0.404 0.800
H 2.549 -2.222 1.716
C -0.755 0.107 -0.056
H -1.777 0.238 -2.959
C -1.369 0.778 -2.108
C 1.444 -0.717 0.743
H 0.121 0.565 1.826
O -1.639 1.206 0.009
C 1.829 -1.422 1.805
H 0.894 1.330 0.428
H 1.436 -1.213 2.792
O -0.411 -0.002 -1.428
O -2.422 0.965 -1.193
H -1.273 -0.805 0.252
H -0.932 1.736 -2.395

Rotational constants (GHz): 6.232, 1.148, 1.031